**Calculated conformers (isolated molecules, atoms numbered as in the SMILES, hydrogens last, machine-learned potential, ±0.4 kJ/mol)**

C=CCC(=S)c1ccc(Cl)cc1:

conformer: shape | energy above the lowest (kJ/mol)
1: C1-C2-C3-C4 130°; C2-C3-C4-S5 91°; C3-C4-C6-C7 14° | 0.00
2: C1-C2-C3-C4 5°; C2-C3-C4-S5 -98°; C3-C4-C6-C7 -10° | 0.76
3: C1-C2-C3-C4 -115°; C2-C3-C4-S5 114°; C3-C4-C6-C7 159° | 1.20

NN[C@@]1(CCCc2cc3c(nn2)CCC3)CCC[C@@H]2CNCN[C@@H]21:

1: H25-N1-N2-C3 -95°; N1-N2-C3-C4 -176°; N2-C3-C4-C5 -65°; C3-C4-C5-C6 -177°; C4-C5-C6-C7 -178°; N2 on C3 axial; C4 on C3 equatorial; C20 on C19 equatorial; N23 on C24 axial; C18 on C19 axial; C3 on C24 equatorial | 0.00
2: H25-N1-N2-C3 -150°; N1-N2-C3-C4 -174°; N2-C3-C4-C5 -52°; C3-C4-C5-C6 82°; C4-C5-C6-C7 50° | 1.81
3: H25-N1-N2-C3 -93°; N1-N2-C3-C4 65°; N2-C3-C4-C5 -71°; C3-C4-C5-C6 -168°; C4-C5-C6-C7 67°; hydrogen bond N23-H···N12 2.21 Å | 4.97
4: H25-N1-N2-C3 -149°; N1-N2-C3-C4 -75°; N2-C3-C4-C5 56°; C3-C4-C5-C6 165°; C4-C5-C6-C7 -61° | 9.19
5: H25-N1-N2-C3 84°; N1-N2-C3-C4 171°; N2-C3-C4-C5 56°; C3-C4-C5-C6 -179°; C4-C5-C6-C7 -64° | 12.02

NN[C@@]1(CCCc2cc3c(nn2)CCC3)CCC[C@H]2CNCN[C@H]21:

1: H25-N1-N2-C3 95°; N1-N2-C3-C4 -63°; N2-C3-C4-C5 160°; C3-C4-C5-C6 65°; C4-C5-C6-C7 59° | 0.00
2: H25-N1-N2-C3 84°; N1-N2-C3-C4 69°; N2-C3-C4-C5 -166°; C3-C4-C5-C6 -75°; C4-C5-C6-C7 -178°; hydrogen bond N1-H···N23 2.24 Å | 1.57
3: H25-N1-N2-C3 91°; N1-N2-C3-C4 -49°; N2-C3-C4-C5 -175°; C3-C4-C5-C6 179°; C4-C5-C6-C7 -180° | 2.40
4: H25-N1-N2-C3 -87°; N1-N2-C3-C4 -67°; N2-C3-C4-C5 169°; C3-C4-C5-C6 -88°; C4-C5-C6-C7 -57° | 3.98
5: H25-N1-N2-C3 91°; N1-N2-C3-C4 -49°; N2-C3-C4-C5 -172°; C3-C4-C5-C6 -174°; C4-C5-C6-C7 -178° | 11.10

CC(C)(C)[C@@H]1CC[C@@H](C#Cc2ncsn2)N[C@@H]1C(N)=O:

1: C1-C2-C5-C6 -83°; N16-C17-C18-N19 30°; C17-C18-N19-H39 -7°; C2 on C5 equatorial; C9 on C8 equatorial; C18 on C17 axial | 0.00
2: C1-C2-C5-C6 177°; N16-C17-C18-N19 110°; C17-C18-N19-H39 -174°; C2 on C5 equatorial; C9 on C8 equatorial; C18 on C17 axial | 2.82
3: C1-C2-C5-C6 178°; N16-C17-C18-N19 110°; C17-C18-N19-H39 -2°; C2 on C5 equatorial; C9 on C8 equatorial; C18 on C17 axial | 2.92
4: C1-C2-C5-C6 -67°; N16-C17-C18-N19 110°; C17-C18-N19-H39 -174°; C2 on C5 equatorial; C9 on C8 equatorial; C18 on C17 axial | 3.02

CC(C)(C)[C@@H]1CC[C@@H](C#Cc2ncsn2)N[C@H]1C(N)=O:

1: C1-C2-C5-C6 79°; N16-C17-C18-N19 45°; C17-C18-N19-H39 -13°; C2 on C5 equatorial; C9 on C8 equatorial; C18 on C17 equatorial | 0.00
2: C1-C2-C5-C6 -160°; N16-C17-C18-N19 45°; C17-C18-N19-H39 -174°; C2 on C5 equatorial; C9 on C8 equatorial; C18 on C17 equatorial | 0.41
3: C1-C2-C5-C6 71°; N16-C17-C18-N19 -34°; C17-C18-N19-H39 18° | 5.41
4: C1-C2-C5-C6 -48°; N16-C17-C18-N19 -110°; C17-C18-N19-H39 -1°; C2 on C5 equatorial; C9 on C8 equatorial; C18 on C17 equatorial | 21.27
5: C1-C2-C5-C6 -49°; N16-C17-C18-N19 27°; C17-C18-N19-H39 -8° | 21.99

CC(C)(C)[C@@H]1CC[C@H](C#Cc2ncsn2)N[C@@H]1C(N)=O:

1: C1-C2-C5-C6 -30°; N16-C17-C18-N19 3°; C17-C18-N19-H39 15°; C2 on C5 axial; C9 on C8 equatorial; C18 on C17 equatorial | 0.00
2: C1-C2-C5-C6 40°; N16-C17-C18-N19 7°; C17-C18-N19-H39 9°; C2 on C5 axial; C9 on C8 equatorial; C18 on C17 equatorial | 0.35
3: C1-C2-C5-C6 -66°; N16-C17-C18-N19 -35°; C17-C18-N19-H39 172° | 4.81
4: C1-C2-C5-C6 -67°; N16-C17-C18-N19 -34°; C17-C18-N19-H39 172° | 4.82
5: C1-C2-C5-C6 -41°; N16-C17-C18-N19 167°; C17-C18-N19-H39 17°; C2 on C5 axial; C9 on C8 equatorial; C18 on C17 equatorial | 10.16